## Enthalpies of homolysis, computed (gas phase, 298.15 K, some bonds left out, ±2 kJ/mol)

### O=C(Cc1ccco1)Oc1ccccc1

bond: radicals formed | enthalpy of homolysis (kJ/mol)
- C-C: [CH2]C(=O)Oc1ccccc1 + [c]1ccco1 | 446.3
- C-O: O=[C]Cc1ccco1 + phenoxy radical, [O]c1ccccc1 | 319.7
- C-O: [O]C(=O)Cc1ccco1 + phenyl radical, [c]1ccccc1 | 418.8
- C-H: O=C([CH]c1ccco1)Oc1ccccc1 + hydrogen atom, [H] | 329.2
- C-H: O=C(Cc1[c]cco1)Oc1ccccc1 + hydrogen atom, [H] | 501.8
- C-H: O=C(Cc1c[c]co1)Oc1ccccc1 + hydrogen atom, [H] | 501.9
- C-H: O=C(Cc1cc[c]o1)Oc1ccccc1 + hydrogen atom, [H] | 501.5
- C-H: O=C(Cc1ccco1)Oc1[c]cccc1 + hydrogen atom, [H] | 479.5
- C-H: O=C(Cc1ccco1)Oc1c[c]ccc1 + hydrogen atom, [H] | 472.5
- C-H: O=C(Cc1ccco1)Oc1cc[c]cc1 + hydrogen atom, [H] | 474.3

### C=C(C)C(C#N)CCc1ccccc1

- C-C: C=[C]C(C#N)CCc1ccccc1 + methyl radical, [CH3] | 422.3
- C-C: C=[C]C + N#C[CH]CCc1ccccc1 | 379.6
- C-C: C=C(C)[CH]CCc1ccccc1 + [C]#N | 450.3
- C-C: C=C(C)[CH]C#N + [CH2]Cc1ccccc1 | 301.3
- C-C: [CH2]C(C#N)C(=C)C + benzyl radical, [CH2]c1ccccc1 | 335.6
- C-C: [CH2]CC(C#N)C(=C)C + phenyl radical, [c]1ccccc1 | 435.0
- C-H: [CH]=C(C)C(C#N)CCc1ccccc1 + hydrogen atom, [H] | 469.2
- C-H: [CH2]C(=C)C(C#N)CCc1ccccc1 + hydrogen atom, [H] | 370.1
- C-H: C=C(C)[C](C#N)CCc1ccccc1 + hydrogen atom, [H] | 334.6
- C-H: C=C(C)C(C#N)[CH]Cc1ccccc1 + hydrogen atom, [H] | 419.8
- C-H: C=C(C)C(C#N)C[CH]c1ccccc1 + hydrogen atom, [H] | 373.3
- C-H: C=C(C)C(C#N)CCc1[c]cccc1 + hydrogen atom, [H] | 469.9
- C-H: C=C(C)C(C#N)CCc1c[c]ccc1 + hydrogen atom, [H] | 470.8
- C-H: C=C(C)C(C#N)CCc1cc[c]cc1 + hydrogen atom, [H] | 472.5

### C=CCCC(=O)NO

- C-C: vinyl radical, [CH]=C + [CH2]CC(=O)NO | 422.8
- C-C: allyl radical, [CH2]C=C + [CH2]C(=O)NO | 299.2
- C-N: C=CCC[C]=O + [NH]O | 328.2
- N-O: C=CCCC([NH])=O + hydroxyl radical, [OH] | 296.4
- C-H: [CH]=CCCC(=O)NO + hydrogen atom, [H] | 468.2
- C-H: C=[C]CCC(=O)NO + hydrogen atom, [H] | 451.1
- C-H: C=C[CH]CC(=O)NO + hydrogen atom, [H] | 356.3
- C-H: C=CC[CH]C(=O)NO + hydrogen atom, [H] | 395.1
- N-H: C=CCCC(=O)[N]O + hydrogen atom, [H] | 357.2
- O-H: C=CCCC(=O)N[O] + hydrogen atom, [H] | 327.6

### CC(=O)OC(O)CCCO

- C-C: methyl radical, [CH3] + O=[C]OC(O)CCCO | 391.5
- C-O: acetyl radical, C[C]=O + [O]C(O)CCCO | 414.4
- C-O: CC([O])=O + O[CH]CCCO | 393.5
- C-O: CC(=O)O[CH]CCCO + hydroxyl radical, [OH] | 427.3
- C-C: CC(=O)O[CH]O + [CH2]CCO | 384.8
- C-C: [CH2]C(O)OC(C)=O + [CH2]CO | 385.9
- C-C: [CH2]CC(O)OC(C)=O + [CH2]O | 363.6
- C-O: [CH2]CCC(O)OC(C)=O + hydroxyl radical, [OH] | 395.4
- C-H: [CH2]C(=O)OC(O)CCCO + hydrogen atom, [H] | 412.6
- C-H: CC(=O)O[C](O)CCCO + hydrogen atom, [H] | 407.4
- O-H: CC(=O)OC([O])CCCO + hydrogen atom, [H] | 453.1
- C-H: CC(=O)OC(O)[CH]CCO + hydrogen atom, [H] | 418.4
- C-H: CC(=O)OC(O)C[CH]CO + hydrogen atom, [H] | 419.1
- C-H: CC(=O)OC(O)CC[CH]O + hydrogen atom, [H] | 398.8
- O-H: CC(=O)OC(O)CCC[O] + hydrogen atom, [H] | 442.9

### CC(C)(C)c1cccnc1C1CC1

- C-C: methyl radical, [CH3] + C[C](C)c1cccnc1C1CC1 | 316.6
- C-C: tert-butyl radical, C[C](C)C + [c]1cccnc1C1CC1 | 391.3
- C-C: CC(C)(C)c1[c]nccc1 + [CH]1CC1 | 433.7
- C-H: [CH2]C(C)(C)c1cccnc1C1CC1 + hydrogen atom, [H] | 417.4
- C-H: CC(C)(C)c1[c]ccnc1C1CC1 + hydrogen atom, [H] | 458.3
- C-H: CC(C)(C)c1c[c]cnc1C1CC1 + hydrogen atom, [H] | 473.8
- C-H: CC(C)(C)c1cc[c]nc1C1CC1 + hydrogen atom, [H] | 446.9
- C-H: CC(C)(C)c1cccnc1[C]1CC1 + hydrogen atom, [H] | 420.5
- C-H: CC(C)(C)c1cccnc1C1[CH]C1 + hydrogen atom, [H] | 454.4

### COC(=O)c1ccc(-c2ccccc2)cn1

- C-O: methyl radical, [CH3] + [O]C(=O)c1ccc(-c2ccccc2)cn1 | 365.4
- C-O: methoxy radical, C[O] + O=[C]c1ccc(-c2ccccc2)cn1 | 420.1
- C-C: CO[C]=O + [c]1ccc(-c2ccccc2)cn1 | 421.8
- C-C: COC(=O)c1cc[c]cn1 + phenyl radical, [c]1ccccc1 | 497.6
- C-H: [CH2]OC(=O)c1ccc(-c2ccccc2)cn1 + hydrogen atom, [H] | 414.4
- C-H: COC(=O)c1[c]cc(-c2ccccc2)cn1 + hydrogen atom, [H] | 479.9
- C-H: COC(=O)c1c[c]c(-c2ccccc2)cn1 + hydrogen atom, [H] | 470.0
- C-H: COC(=O)c1ccc(-c2[c]cccc2)cn1 + hydrogen atom, [H] | 471.3
- C-H: COC(=O)c1ccc(-c2c[c]ccc2)cn1 + hydrogen atom, [H] | 472.0
- C-H: COC(=O)c1ccc(-c2cc[c]cc2)cn1 + hydrogen atom, [H] | 473.3
- C-H: COC(=O)c1ccc(-c2ccccc2)[c]n1 + hydrogen atom, [H] | 446.3

### O=C(CC1CO1)OC(=O)CC(F)(F)F

- C-C: O=[C]OC(=O)CC(F)(F)F + [CH2]C1CO1 | 368.7
- C-C: [CH2]C(=O)OC(=O)CC(F)(F)F + [CH]1CO1 | 385.9
- C-O: O=[C]CC1CO1 + [O]C(=O)CC(F)(F)F | 383.4
- C-O: [O]C(=O)CC1CO1 + O=[C]CC(F)(F)F | 377.5
- C-C: O=[C]OC(=O)CC1CO1 + [CH2]C(F)(F)F | 371.2
- C-C: [CH2]C(=O)OC(=O)CC1CO1 + F[C](F)F | 385.5
- C-F: O=C(C[C](F)F)OC(=O)CC1CO1 + fluorine atom, [F] | 527.7
- C-H: O=C([CH]C1CO1)OC(=O)CC(F)(F)F + hydrogen atom, [H] | 387.3
- C-H: O=C(C[C]1CO1)OC(=O)CC(F)(F)F + hydrogen atom, [H] | 434.4
- C-H: O=C(CC1[CH]O1)OC(=O)CC(F)(F)F + hydrogen atom, [H] | 438.4
- C-H: O=C([CH]C(F)(F)F)OC(=O)CC1CO1 + hydrogen atom, [H] | 419.6

### COc1cc(Cc2ccn[nH]2)c(CNc2ncncn2)cc1Cl

- C-O: methyl radical, [CH3] + [O]c1cc(Cc2ccn[nH]2)c(CNc2ncncn2)cc1Cl | 269.3
- C-O: methoxy radical, C[O] + Clc1[c]cc(Cc2ccn[nH]2)c(CNc2ncncn2)c1 | 428.3
- C-C: COc1c[c]c(CNc2ncncn2)cc1Cl + [CH2]c1ccn[nH]1 | 392.8
- C-C: [CH2]c1cc(OC)c(Cl)cc1CNc1ncncn1 + [c]1ccn[nH]1 | 422.4
- C-C: COc1cc(Cc2ccn[nH]2)[c]cc1Cl + [CH2]Nc1ncncn1 | 412.6
- C-N: [CH2]c1cc(Cl)c(OC)cc1Cc1ccn[nH]1 + [NH]c1ncncn1 | 350.9
- C-N: COc1cc(Cc2ccn[nH]2)c(C[NH])cc1Cl + [c]1ncncn1 | 468.4
- C-Cl: COc1[c]cc(CNc2ncncn2)c(Cc2ccn[nH]2)c1 + chlorine atom, [Cl] | 404.9
- C-H: [CH2]Oc1cc(Cc2ccn[nH]2)c(CNc2ncncn2)cc1Cl + hydrogen atom, [H] | 410.8
- C-H: COc1[c]c(Cc2ccn[nH]2)c(CNc2ncncn2)cc1Cl + hydrogen atom, [H] | 470.7
- C-H: COc1cc([CH]c2ccn[nH]2)c(CNc2ncncn2)cc1Cl + hydrogen atom, [H] | 352.3
- C-H: COc1cc(Cc2[c]cn[nH]2)c(CNc2ncncn2)cc1Cl + hydrogen atom, [H] | 503.0
- C-H: COc1cc(Cc2c[c]n[nH]2)c(CNc2ncncn2)cc1Cl + hydrogen atom, [H] | 489.7
- N-H: COc1cc(CC2=CC=N[N]2)c(CNc2ncncn2)cc1Cl + hydrogen atom, [H] | 448.5
- C-H: COc1cc(Cc2ccn[nH]2)c([CH]Nc2ncncn2)cc1Cl + hydrogen atom, [H] | 353.0
- N-H: COc1cc(Cc2ccn[nH]2)c(C[N]c2ncncn2)cc1Cl + hydrogen atom, [H] | 448.6
- C-H: COc1cc(Cc2ccn[nH]2)c(CNc2n[c]ncn2)cc1Cl + hydrogen atom, [H] | 451.8
- C-H: COc1cc(Cc2ccn[nH]2)c(CNc2ncncn2)[c]c1Cl + hydrogen atom, [H] | 477.2